Proton affinities (calculated, isolated molecules, 298.15 K, ±1.9 kJ/mol)

**O=Cc1cscc1Br**

ion formed: atom | proton affinity (kJ/mol)
[OH+]=Cc1cscc1Br: O | 844.1

**O=Cc1cscc1C(=O)O**

O=C(O)c1cscc1C=[OH+]: O | 890.6
O=Cc1cscc1C(O)=[OH+]: O | 859.5

**O=Cc1cscc1CO**

OCc1cscc1C=[OH+]: O | 884.8

**O=Cc1cscc1Cl**

[OH+]=Cc1cscc1Cl: O | 841.2

**O=Cc1cscc1F**

[OH+]=Cc1cscc1F: O | 834.0

**O=Cc1cscc1O**

Oc1cscc1C=[OH+]: O | 847.3

**O=Cc1cscc1[N+](=O)[O-]**

O=[N+]([O-])c1cscc1C=[OH+]: O | 843.0